## Calculated interaction energies (gas phase, molecules kept rigid in the shapes that they have in contact, zero with the same shapes far apart, ±0.1 kcal/mol)

### CN(C)[SiH2]CN and ethylene oxide (C1CO1), N···O

distance (Å),interaction energy (kcal/mol)
2.65,-1.5
2.85,-4.1
3.05,-4.7
3.25,-4.4
3.45,-3.8
3.75,-2.9
4.05,-2.1
4.55,-1.2
5.05,-0.8
6.05,-0.3
7.05,-0.2
9.05,-0.1

### COC(=O)CP and methanethiol (CS), O···S

distance (Å),interaction energy (kcal/mol)
3.07,-2.0
3.27,-3.7
3.47,-4.1
3.67,-3.9
3.87,-3.4
4.17,-2.6
4.47,-1.9
4.97,-1.1
5.47,-0.7
6.47,-0.2
7.47,-0.1
9.47,0.0

### pyridine (c1ccncc1) and dimethyl sulfoxide (CS(C)=O), C···S

distance (Å),interaction energy (kcal/mol)
3.36,-3.0
3.56,-4.8
3.76,-5.2
3.96,-5.0
4.16,-4.5
4.46,-3.6
4.76,-2.8
5.26,-1.9
5.76,-1.3
6.76,-0.7
7.76,-0.4
9.76,-0.2

### CO/C=C/C=O and dimethyl ether (COC), C···O

distance (Å),interaction energy (kcal/mol)
2.94,-1.9
3.14,-3.5
3.34,-3.9
3.54,-3.7
3.74,-3.3
4.04,-2.6
4.34,-2.0
4.84,-1.3
5.34,-0.9
6.34,-0.4
7.34,-0.2
9.34,-0.1

### C=C/C=C/C#N and chloroform (ClC(Cl)Cl), C···Cl

distance (Å),interaction energy (kcal/mol)
3.33,-3.5
3.53,-5.4
3.73,-5.8
3.93,-5.5
4.13,-5.0
4.43,-4.0
4.73,-3.2
5.23,-2.1
5.73,-1.4
6.73,-0.7
7.73,-0.3
9.73,-0.1

### CSCS and toluene (Cc1ccccc1), S···C

distance (Å),interaction energy (kcal/mol)
3.10,-2.4
3.30,-4.7
3.50,-5.2
3.70,-4.9
3.90,-4.3
4.20,-3.3
4.50,-2.5
5.00,-1.5
5.50,-0.8
6.50,-0.3
7.50,-0.1
9.50,0.0